A distorted molecule: computed positions (Å) and forces (kcal/mol/Å, ±0.2); atoms in the order of the SMILES, hydrogens last

C=C[C@@H]1C=C[C@@H](OC(F)(F)F)C=C1

Energy above the relaxed shape: 10.7 kcal/mol

| atom | x (Å) | y (Å) | z (Å) | Fx (kcal/mol/Å) | Fy (kcal/mol/Å) | Fz (kcal/mol/Å) |
| --- | --- | --- | --- | --- | --- | --- |
| C1 | 1.795 | -2.853 | 2.138 | 1.7 | 118.3 | 16.3 |
| C2 | 1.359 | -1.599 | 1.707 | 2.3 | -90.0 | -8.5 |
| C3 | 0.491 | -1.429 | 0.461 | 9.6 | 0.8 | 7.8 |
| C4 | 1.201 | -0.557 | -0.537 | 47.1 | -71.3 | 4.5 |
| C5 | 0.749 | 0.570 | -0.982 | 5.6 | 57.5 | -43.1 |
| C6 | -0.529 | 1.168 | -0.541 | -2.2 | -0.8 | -3.3 |
| O7 | -1.360 | 1.384 | -1.741 | 8.7 | 17.5 | 8.5 |
| C8 | -1.622 | 2.678 | -2.005 | -48.0 | -16.7 | 29.6 |
| F9 | -2.364 | 2.721 | -3.087 | -0.4 | 3.0 | -8.6 |
| F10 | -0.574 | 3.439 | -2.162 | 17.0 | 10.1 | 1.0 |
| F11 | -2.398 | 3.251 | -0.986 | 25.8 | -11.6 | -22.5 |
| C12 | -1.293 | 0.302 | 0.398 | -4.4 | 21.4 | -12.6 |
| C13 | -0.836 | -0.856 | 0.817 | -7.0 | -28.6 | 25.7 |
| H14 | 2.446 | -2.868 | 3.018 | -8.1 | -8.1 | -9.0 |
| H15 | 1.547 | -3.700 | 1.619 | -11.1 | -46.5 | -24.2 |
| H16 | 1.616 | -0.733 | 2.236 | 8.1 | 25.8 | 15.5 |
| H17 | 0.327 | -2.440 | 0.054 | 3.5 | 6.2 | -1.6 |
| H18 | 2.176 | -0.985 | -0.914 | -26.1 | 15.5 | 10.0 |
| H19 | 1.324 | 1.159 | -1.750 | -14.9 | -15.3 | 20.8 |
| H20 | -0.314 | 2.128 | -0.078 | -5.5 | 5.7 | -1.1 |
| H21 | -2.250 | 0.692 | 0.693 | -6.5 | -1.0 | 3.7 |
| H22 | -1.426 | -1.460 | 1.523 | 4.8 | 8.2 | -8.7 |